Conformers (calculated, isolated molecules, atoms numbered as in the SMILES, hydrogens last, from a machine-learned potential, ±0.1 kcal/mol)

**CC(C)C1=C[C@H](CN)C1**

| conformer | shape | relative energy (kcal/mol) |
| --- | --- | --- |
| 1 | C1-C2-C4-C5 -119°; C5-C6-C7-N8 -170°; C6-C7-N8-H21 57° | 0.00 |
| 2 | C1-C2-C4-C5 -118°; C5-C6-C7-N8 -173°; C6-C7-N8-H21 -179° | 0.22 |
| 3 | C1-C2-C4-C5 119°; C5-C6-C7-N8 -51°; C6-C7-N8-H21 179° | 0.25 |
| 4 | C1-C2-C4-C5 118°; C5-C6-C7-N8 -48°; C6-C7-N8-H21 55° | 0.31 |
| 5 | C1-C2-C4-C5 -118°; C5-C6-C7-N8 -170°; C6-C7-N8-H21 -65° | 0.32 |

**CC(C)C1=C[C@H](CO)C1**

| conformer | shape | relative energy (kcal/mol) |
| --- | --- | --- |
| 1 | C1-C2-C4-C5 -119°; C5-C6-C7-O8 -51°; C6-C7-O8-H21 43° | 0.00 |
| 2 | C1-C2-C4-C5 -117°; C5-C6-C7-O8 -172°; C6-C7-O8-H21 59° | 0.62 |
| 3 | C1-C2-C4-C5 -119°; C5-C6-C7-O8 -168°; C6-C7-O8-H21 -61° | 0.85 |
| 4 | C1-C2-C4-C5 -117°; C5-C6-C7-O8 -171°; C6-C7-O8-H21 -179° | 0.92 |
| 5 | C1-C2-C4-C5 -59°; C5-C6-C7-O8 -50°; C6-C7-O8-H21 43° | 1.67 |

**CC(C)C1=C[C@H](OC(F)(F)F)C1**

| conformer | shape | relative energy (kcal/mol) |
| --- | --- | --- |
| 1 | C1-C2-C4-C5 1°; C5-C6-O7-C8 173°; C6-O7-C8-F9 -64° | 0.00 |
| 2 | C1-C2-C4-C5 -116°; C5-C6-O7-C8 173°; C6-O7-C8-F9 -63° | 0.42 |
| 3 | C1-C2-C4-C5 -118°; C5-C6-O7-C8 90°; C6-O7-C8-F9 -175° | 0.56 |
| 4 | C1-C2-C4-C5 -121°; C5-C6-O7-C8 -27°; C6-O7-C8-F9 66° | 1.83 |

**CC(C)C1=C[C@H](P(C)C)C1**

| conformer | shape | relative energy (kcal/mol) |
| --- | --- | --- |
| 1 | C1-C2-C4-C5 -2°; C5-C6-P7-C8 63° | 0.00 |
| 2 | C1-C2-C4-C5 -119°; C5-C6-P7-C8 78° | 0.42 |
| 3 | C1-C2-C4-C5 116°; C5-C6-P7-C8 -38° | 0.43 |
| 4 | C1-C2-C4-C5 -121°; C5-C6-P7-C8 -160° | 0.78 |

**CC(C)C1=C[C@H](c2ccc(C#N)cc2)C1**

| conformer | shape | relative energy (kcal/mol) |
| --- | --- | --- |
| 1 | C1-C2-C4-C5 0°; C5-C6-C7-C8 148° | 0.00 |
| 2 | C1-C2-C4-C5 -124°; C5-C6-C7-C8 -38° | 0.08 |
| 3 | C1-C2-C4-C5 119°; C5-C6-C7-C8 -37° | 0.41 |

**CC(C)C1=C[C@H](c2ccco2)C1**

| conformer | shape | relative energy (kcal/mol) |
| --- | --- | --- |
| 1 | C1-C2-C4-C5 1°; C5-C6-C7-C8 -8° | 0.00 |
| 2 | C1-C2-C4-C5 4°; C5-C6-C7-C8 -2° | 0.06 |
| 3 | C1-C2-C4-C5 -117°; C5-C6-C7-C8 -7° | 0.42 |
| 4 | C1-C2-C4-C5 -116°; C5-C6-C7-C8 134° | 0.69 |